# Computed bond strengths (isolated molecules, 298.15 K, from a machine-learned potential, ±2 kJ/mol)

## CC(=O)CC(N)C#N

| bond | radicals formed | bond dissociation enthalpy (kJ/mol) |
| --- | --- | --- |
| C-C | CC(=O)C[CH]N + [C]#N | 464.2 |
| N-H | CC(=O)CC([NH])C#N + [H] | 430.6 |
| C-H | [CH2]C(=O)CC(N)C#N + [H] | 403.7 |
| C-H | CC(=O)[CH]C(N)C#N + [H] | 402.0 |
| C-C | [CH3] + N#CC(N)C[C]=O | 360.8 |
| C-C | C[C]=O + [CH2]C(N)C#N | 356.6 |
| C-H | CC(=O)C[C](N)C#N + [H] | 342.6 |
| C-N | CC(=O)C[CH]C#N + [NH2] | 327.6 |
| C-C | [CH2]C(C)=O + N#C[CH]N | 287.8 |

## C#Cc1cccc(C=C)c1C

| bond | radicals formed | bond dissociation enthalpy (kJ/mol) |
| --- | --- | --- |
| C-C | [C]#C + C=Cc1ccc[c]c1C | 583.8 |
| C-H | [C]#Cc1cccc(C=C)c1C + [H] | 543.2 |
| C-C | C#Cc1ccc[c]c1C + [CH]=C | 478.1 |
| C-H | C#Cc1[c]ccc(C=C)c1C + [H] | 476.6 |
| C-H | C#Cc1c[c]cc(C=C)c1C + [H] | 472.9 |
| C-H | C#Cc1cc[c]c(C=C)c1C + [H] | 469.6 |
| C-H | [CH]=Cc1cccc(C#C)c1C + [H] | 464.8 |
| C-C | C#Cc1[c]c(C=C)ccc1 + [CH3] | 432.1 |
| C-H | C#Cc1cccc([C]=C)c1C + [H] | 425.1 |
| C-H | C#Cc1cccc(C=C)c1[CH2] + [H] | 372.1 |

## COc1cc(O)ccc1C(=O)O

| bond | radicals formed | bond dissociation enthalpy (kJ/mol) |
| --- | --- | --- |
| C-H | COc1cc(O)c[c]c1C(=O)O + [H] | 482.3 |
| C-H | COc1cc(O)[c]cc1C(=O)O + [H] | 479.3 |
| C-H | COc1[c]c(O)ccc1C(=O)O + [H] | 478.9 |
| C-O | COc1c[c]ccc1C(=O)O + [OH] | 472.5 |
| O-H | COc1cc(O)ccc1C([O])=O + [H] | 454.2 |
| C-O | COc1cc(O)ccc1[C]=O + [OH] | 452.8 |
| C-C | COc1[c]ccc(O)c1 + O=[C]O | 445.5 |
| C-O | C[O] + O=C(O)c1[c]cc(O)cc1 | 421.8 |
| C-H | [CH2]Oc1cc(O)ccc1C(=O)O + [H] | 415.3 |
| O-H | COc1cc([O])ccc1C(=O)O + [H] | 372.8 |
| C-O | [CH3] + [O]c1cc(O)ccc1C(=O)O | 260.8 |

## O=C(CCl)C1CO1

| bond | radicals formed | bond dissociation enthalpy (kJ/mol) |
| --- | --- | --- |
| C-H | O=C(CCl)C1[CH]O1 + [H] | 434.8 |
| C-H | O=C(CCl)[C]1CO1 + [H] | 406.7 |
| C-H | O=C([CH]Cl)C1CO1 + [H] | 370.6 |
| C-C | O=[C]CCl + [CH]1CO1 | 366.1 |
| C-C | O=[C]C1CO1 + [CH2]Cl | 336.4 |
| C-Cl | [CH2]C(=O)C1CO1 + [Cl] | 309.1 |

## NC(=O)CNc1cccc(Cl)c1

| bond | radicals formed | bond dissociation enthalpy (kJ/mol) |
| --- | --- | --- |
| C-H | NC(=O)CNc1cc[c]c(Cl)c1 + [H] | 483.5 |
| C-H | NC(=O)CNc1[c]c(Cl)ccc1 + [H] | 481.1 |
| N-H | [NH]C(=O)CNc1cccc(Cl)c1 + [H] | 477.6 |
| C-H | NC(=O)CNc1[c]ccc(Cl)c1 + [H] | 477.0 |
| C-H | NC(=O)CNc1c[c]cc(Cl)c1 + [H] | 472.3 |
| C-N | [NH2] + O=[C]CNc1cccc(Cl)c1 | 425.5 |
| C-N | [NH]CC(N)=O + Clc1c[c]ccc1 | 419.7 |
| C-Cl | NC(=O)CNc1c[c]ccc1 + [Cl] | 405.5 |
| N-H | NC(=O)C[N]c1cccc(Cl)c1 + [H] | 369.0 |
| C-H | NC(=O)[CH]Nc1cccc(Cl)c1 + [H] | 362.1 |
| C-C | N[C]=O + [CH2]Nc1cccc(Cl)c1 | 334.3 |
| C-N | [CH2]C(N)=O + [NH]c1cccc(Cl)c1 | 302.1 |

## CC1CCC(Sc2cccc(CCC(Cl)c3cc(F)[nH]n3)c2)C1

| bond | radicals formed | bond dissociation enthalpy (kJ/mol) |
| --- | --- | --- |
| C-F | CC1CCC(Sc2cccc(CCC(Cl)c3c[c][nH]n3)c2)C1 + [F] | 535.8 |
| C-H | CC1CCC(Sc2cccc(CCC(Cl)c3[c]c(F)[nH]n3)c2)C1 + [H] | 511.8 |
| C-H | CC1CCC(Sc2[c]ccc(CCC(Cl)c3cc(F)[nH]n3)c2)C1 + [H] | 474.5 |
| C-H | CC1CCC(Sc2cc[c]c(CCC(Cl)c3cc(F)[nH]n3)c2)C1 + [H] | 473.3 |
| C-H | CC1CCC(Sc2c[c]cc(CCC(Cl)c3cc(F)[nH]n3)c2)C1 + [H] | 470.1 |
| C-H | CC1CCC(Sc2[c]c(CCC(Cl)c3cc(F)[nH]n3)ccc2)C1 + [H] | 468.6 |
| C-C | CC1CCC(Sc2cccc(CC[CH]Cl)c2)C1 + Fc1c[c]n[nH]1 | 453.4 |
| C-C | CC1CCC(Sc2c[c]ccc2)C1 + [CH2]CC(Cl)c1cc(F)[nH]n1 | 442.1 |
| N-H | CC1CCC(Sc2cccc(CCC(Cl)C3=N[N]C(F)=C3)c2)C1 + [H] | 424.4 |
| C-H | [CH2]C1CCC(Sc2cccc(CCC(Cl)c3cc(F)[nH]n3)c2)C1 + [H] | 420.4 |
| C-H | CC1CCC(Sc2cccc(C[CH]C(Cl)c3cc(F)[nH]n3)c2)C1 + [H] | 414.4 |
| C-H | CC1[CH]C(Sc2cccc(CCC(Cl)c3cc(F)[nH]n3)c2)CC1 + [H] | 405.1 |
| C-H | CC1C[CH]C(Sc2cccc(CCC(Cl)c3cc(F)[nH]n3)c2)C1 + [H] | 403.3 |
| C-H | CC1[CH]CC(Sc2cccc(CCC(Cl)c3cc(F)[nH]n3)c2)C1 + [H] | 400.3 |
| C-H | C[C]1CCC(Sc2cccc(CCC(Cl)c3cc(F)[nH]n3)c2)C1 + [H] | 397.6 |
| C-H | CC1CC[C](Sc2cccc(CCC(Cl)c3cc(F)[nH]n3)c2)C1 + [H] | 380.7 |
| C-H | CC1CCC(Sc2cccc([CH]CC(Cl)c3cc(F)[nH]n3)c2)C1 + [H] | 376.9 |
| C-S | CC1CCC([S])C1 + Fc1cc(C(Cl)CCc2c[c]ccc2)n[nH]1 | 375.5 |
| C-C | [CH3] + Fc1cc(C(Cl)CCc2cccc(SC3C[CH]CC3)c2)n[nH]1 | 365.8 |
| C-H | CC1CCC(Sc2cccc(CC[C](Cl)c3cc(F)[nH]n3)c2)C1 + [H] | 363.8 |
| C-C | [CH2]Cc1cccc(SC2CCC(C)C2)c1 + Fc1cc([CH]Cl)n[nH]1 | 345.6 |
| C-C | [CH2]c1cccc(SC2CCC(C)C2)c1 + [CH2]C(Cl)c1cc(F)[nH]n1 | 341.2 |
| C-Cl | CC1CCC(Sc2cccc(CC[CH]c3cc(F)[nH]n3)c2)C1 + [Cl] | 313.6 |
| C-S | CC1C[CH]CC1 + Fc1cc(C(Cl)CCc2cccc([S])c2)n[nH]1 | 279.1 |